# Computed geometry (gas phase, Å, at the energy minimum)

29
C16H11FS
H 1.9646 -1.5584 -1.2292
H 1.1582 0.7164 2.3077
H -1.0780 1.2465 1.4545
C -4.5852 0.7684 -0.4372
C 5.3000 -1.7298 1.5801
F -6.0015 1.2715 -2.2406
C -3.7229 0.9306 -2.6927
H 3.5128 0.9780 2.3509
H 5.8555 -0.0920 2.8693
C -4.7682 0.9892 -1.7896
C -2.4498 0.6427 -2.2167
H -5.4299 0.8157 0.2337
C 5.1135 -0.5424 2.2286
C -3.3056 0.4799 0.0204
H 6.1603 -2.3763 1.6064
H -3.9073 1.1201 -3.7395
S 3.9348 -2.1556 0.6419
C 1.7347 -0.4520 0.5991
C 3.0827 -0.7288 1.1011
C -0.4214 0.6163 0.8698
C -0.8617 0.1142 -0.3580
C -2.2198 0.4139 -0.8573
H -1.6201 0.6198 -2.9095
C 1.2968 -0.9537 -0.6295
C 3.8437 0.0299 1.9549
C 0.8499 0.3329 1.3448
H -0.3020 -1.0992 -2.0399
C 0.0193 -0.6796 -1.0961
H -3.1533 0.2818 1.0724
SMILES: Fc1ccc(-c2ccc(-c3cccs3)cc2)cc1